Tautomeric equilibria (computed, isolated molecules, 298.15 K, ±0.4 kcal/mol)

| tautomer A | tautomer B | ΔH (A to B) (kcal/mol) | ΔG (A to B) (kcal/mol) |
| --- | --- | --- | --- |
| OC(O)=C1C=CCCC1 | O=C(O)C1C=CCCC1 | -20.2 | -19.8 |